A relaxed molecule, calculated positions (bohr). Atoms in the order of the SMILES, hydrogens last

{"atoms": ["C", "C", "C", "C", "C", "C", "C", "C", "O", "C", "C", "C", "C", "C", "C", "C", "C", "H", "H", "H", "H", "H", "H", "H", "H", "H", "H", "H", "H", "H", "H"],
 "positions": [[-3.902, -0.524, 1.873], [-3.811, 1.985, 2.369], [-1.771, 3.673, 1.727], [-1.825, 6.161, 2.277], [0.155, 7.921, 1.674], [0.391, 10.457, 2.084], [2.777, 11.185, 1.054], [3.81, 9.047, 0.093], [2.249, 7.039, 0.452], [-1.983, -1.982, 0.596], [-2.231, -4.479, 0.169], [-0.42, -6.123, -1.116], [1.959, -5.295, -1.931], [3.597, -6.931, -3.157], [2.906, -9.432, -3.596], [0.555, -10.282, -2.792], [-1.086, -8.641, -1.564], [-5.563, -1.559, 2.475], [-5.409, 2.827, 3.338], [-0.127, 2.929, 0.767], [-3.449, 6.96, 3.236], [-0.975, 11.641, 3.012], [3.607, 13.038, 1.025], [5.559, 8.647, -0.857], [-0.302, -1.007, -0.044], [-3.948, -5.397, 0.814], [2.54, -3.364, -1.601], [5.428, -6.258, -3.769], [4.19, -10.703, -4.551], [-0.004, -12.22, -3.12], [-2.916, -9.309, -0.94]]}

Bonds of each atom but hydrogen, with their lengths:
C1: C2 2.559, C10 2.727, H18 2.048
C2: C1 2.559, C3 2.725, H19 2.050
C3: C2 2.725, C4 2.549, H20 2.044
C4: C3 2.549, C5 2.717, H21 2.048
C5: C4 2.717, C6 2.580, O9 2.580
C6: C5 2.580, C7 2.699, H22 2.032
C7: C6 2.699, C8 2.562, H23 2.031
C8: C7 2.562, O9 2.569, H24 2.030
O9: C5 2.580, C8 2.569
C10: C1 2.727, C11 2.545, H25 2.046
C11: C10 2.545, C12 2.763, H26 2.051
C12: C11 2.763, C13 2.648, C17 2.643
C13: C12 2.648, C14 2.620, H27 2.043
C14: C13 2.620, C15 2.632, H28 2.045
C15: C14 2.632, C16 2.626, H29 2.044
C16: C15 2.626, C17 2.626, H30 2.044
C17: C12 2.643, C16 2.626, H31 2.046

Double bonds: C1=C2, C3=C4, C10=C11
Aromatic bonds: C5:C6, C5:O9, C6:C7, C7:C8, C8:O9, C12:C13, C12:C17, C13:C14, C14:C15, C15:C16, C16:C17

C1=C2 Z: C10 and C3 on the same side
C3=C4 E: C2 and C5 on opposite sides
C10=C11 E: C1 and C12 on opposite sides

SMILES: C(=C/C=C/c1ccco1)/C=C/c1ccccc1